# Enthalpies of isomers (calculated, isolated molecules, 298.15 K)

## C10H19BrN2OSi (±0.2 kcal/mol)

isomer: enthalpy above the lowest of these (kcal/mol)
- C#C[C@H]1C[C@](C)(N)[C@H]1NO[Si](C)(C)CBr: 1.0
- C#C[C@H]1C[C@](C)(N)[C@@H]1NO[Si](C)(C)CBr: 0.9
- C#C[C@H]1C[C@@](C)(N)[C@@H]1NO[Si](C)(C)CBr: 0.4
- C#C[C@H]1C[C@@](C)(N)[C@H]1NO[Si](C)(C)CBr: 0.0

## C5H9O4P (±0.2 kcal/mol)

- C=C(C)/C=C\OP(=O)(O)O: 1.3
- C=C(C)/C=C/OP(=O)(O)O: 0.0

## C13H22N2O2S (±0.3 kcal/mol)

- CO[C@H]1CSCC[C@H]2[C@H]1N[C@]1(/C=N/O)CCC[C@H]21: 0.0
- CO[C@H]1CSCC[C@H]2[C@H]1N[C@@]1(/C=N\O)CCC[C@H]21: 12.1
- CO[C@H]1CSCC[C@H]2[C@@H]1N[C@@]1(/C=N\O)CCC[C@H]21: 13.2
- CO[C@H]1CSCC[C@H]2[C@@H]1N[C@]1(/C=N/O)CCC[C@H]21: 0.3

## C19H19N5 (±1 kcal/mol)

- NCCc1ccc2c(CCc3nnn[nH]3)cc3ccccc3c2c1: 0.0
- Cc1cc2c(/C=N/[C@H]3CC[C@H]3/C=N/c3cc[nH]c3)nccc2cn1: 33.0
- CNc1cncnc1C#Cc1ccccc1CNc1cc(C)c[nH]1: 35.8

## C12H20S (±0.2 kcal/mol)

- C=C[C@H](S/C=C/C(C)(C)C)C(=C)C: 0.0
- C=C[C@H](S/C=C\C(C)(C)C)C(=C)C: 2.1

## C4H5BrF4O (±0.5 kcal/mol)

- FC[C@H](Br)COC(F)(F)F: 2.1
- F[C@H](Br)CCOC(F)(F)F: 0.0
- FCC[C@H](Br)OC(F)(F)F: 2.0

## C4H4BrN (±0.3 kcal/mol)

- Brc1ccc[nH]1: 0.0
- Brn1cccc1: 23.7
- N#C[C@H]1C[C@@H]1Br: 19.3
- C#CCC(=N)Br: 38.5
- C#C/C=N\CBr: 49.8

## C10H18O2 (±0.5 kcal/mol)

- CO[C@H]1CCC(=O)[C@H](C(C)C)C1: 18.1
- CC(=O)C[C@H]1CC[C@@H](CCO)C1: 15.5
- COC(=O)CCCCCC1CC1: 27.8
- CC[C@H]1CCCC[C@@H]1C(=O)OC: 0.0